# Computed conformers (isolated molecules, atoms numbered as in the SMILES, hydrogens last, ±0.4 kJ/mol)

## C#C[C@]1(/C=N/O)CS[C@H](Sc2nnn[nH]2)CCC[C@H]1B(O)O

conformer: shape | ΔE (kJ/mol)
1: C2-C3-C4-N5 -129°; C4-N5-O6-H25 -180°; S8-C9-S10-C11 152°; C9-S10-C11-N12 6°; C18-C19-B20-O21 -13° | 0.00
2: C2-C3-C4-N5 111°; C4-N5-O6-H25 -180°; S8-C9-S10-C11 40°; C9-S10-C11-N12 -102°; C18-C19-B20-O21 172° | 5.83
3: C2-C3-C4-N5 123°; C4-N5-O6-H25 178°; S8-C9-S10-C11 -65°; C9-S10-C11-N12 -119°; C18-C19-B20-O21 -116°; hydrogen bond O21-H···N14 2.16 Å; hydrogen bond O22-H···N5 1.95 Å | 8.55
4: C2-C3-C4-N5 -4°; C4-N5-O6-H25 -178°; S8-C9-S10-C11 -66°; C9-S10-C11-N12 -123°; C18-C19-B20-O21 -13° | 9.82
5: C2-C3-C4-N5 -133°; C4-N5-O6-H25 -179°; S8-C9-S10-C11 151°; C9-S10-C11-N12 4°; C18-C19-B20-O21 -81° | 19.45

## C#C[C@]1(/C=N/O)CS[C@@H](Sc2nnn[nH]2)CCC[C@@H]1B(O)O

1: C2-C3-C4-N5 2°; C4-N5-O6-H25 -179°; S8-C9-S10-C11 -71°; C9-S10-C11-N12 -48°; C18-C19-B20-O21 -89° | 0.00
2: C2-C3-C4-N5 2°; C4-N5-O6-H25 -179°; S8-C9-S10-C11 -157°; C9-S10-C11-N12 7°; C18-C19-B20-O21 -94° | 2.62
3: C2-C3-C4-N5 9°; C4-N5-O6-H25 -180°; S8-C9-S10-C11 80°; C9-S10-C11-N12 -75°; C18-C19-B20-O21 -114°; hydrogen bond O21-H···N5 2.30 Å | 13.22
4: C2-C3-C4-N5 -120°; C4-N5-O6-H25 180°; S8-C9-S10-C11 -172°; C9-S10-C11-N12 13°; C18-C19-B20-O21 -128° | 18.61
5: C2-C3-C4-N5 -8°; C4-N5-O6-H25 180°; S8-C9-S10-C11 -72°; C9-S10-C11-N12 -132°; C18-C19-B20-O21 161° | 21.93

## C#C[C@]1(/C=N\O)CS[C@H](Sc2nnn[nH]2)CCC[C@H]1B(O)O

1: C2-C3-C4-N5 68°; C4-N5-O6-H25 177°; S8-C9-S10-C11 -58°; C9-S10-C11-N12 -81°; C18-C19-B20-O21 -179° | 0.00
2: C2-C3-C4-N5 -61°; C4-N5-O6-H25 180°; S8-C9-S10-C11 164°; C9-S10-C11-N12 -12°; C18-C19-B20-O21 -45° | 12.95
3: C2-C3-C4-N5 -58°; C4-N5-O6-H25 177°; S8-C9-S10-C11 -79°; C9-S10-C11-N12 -133°; C18-C19-B20-O21 -80° | 25.57
4: C2-C3-C4-N5 58°; C4-N5-O6-H25 173°; S8-C9-S10-C11 -71°; C9-S10-C11-N12 -118°; C18-C19-B20-O21 -160° | 30.28

## C#C[C@]1(/C=N/O)NCC[C@H]1C(N)=O

1: C2-C3-C4-N5 -109°; C4-N5-O6-H16 180°; C9-C10-C11-N12 62°; C10-C11-N12-H23 172°; hydrogen bond N12-H···N7 2.12 Å | 0.00
2: C2-C3-C4-N5 -118°; C4-N5-O6-H16 179°; C9-C10-C11-N12 -168°; C10-C11-N12-H23 -14° | 3.69
3: C2-C3-C4-N5 103°; C4-N5-O6-H16 -178°; C9-C10-C11-N12 68°; C10-C11-N12-H23 176°; hydrogen bond N12-H···N7 2.10 Å | 6.54

## C#C[C@]1(/C=N/O)NCC[C@@H]1C(N)=O

1: C2-C3-C4-N5 107°; C4-N5-O6-H16 -177°; C9-C10-C11-N12 166°; C10-C11-N12-H23 171°; hydrogen bond N12-H···N5 2.17 Å | 0.00
2: C2-C3-C4-N5 -120°; C4-N5-O6-H16 -179°; C9-C10-C11-N12 -67°; C10-C11-N12-H23 -18°; hydrogen bond N12-H···N7 2.09 Å | 0.19
3: C2-C3-C4-N5 115°; C4-N5-O6-H16 -180°; C9-C10-C11-N12 137°; C10-C11-N12-H23 15° | 0.44
4: C2-C3-C4-N5 110°; C4-N5-O6-H16 -176°; C9-C10-C11-N12 165°; C10-C11-N12-H23 171°; hydrogen bond N12-H···N5 2.25 Å | 1.25
5: C2-C3-C4-N5 116°; C4-N5-O6-H16 -178°; C9-C10-C11-N12 166°; C10-C11-N12-H23 172°; hydrogen bond N12-H···N5 2.18 Å | 5.88

## C#C[C@]1(/C=N\O)NCC[C@H]1C(N)=O

1: C2-C3-C4-N5 -70°; C4-N5-O6-H16 178°; C9-C10-C11-N12 62°; C10-C11-N12-H23 174°; hydrogen bond N7-H···O6 2.22 Å; hydrogen bond N12-H···N7 2.10 Å | 0.00
2: C2-C3-C4-N5 66°; C4-N5-O6-H16 175°; C9-C10-C11-N12 63°; C10-C11-N12-H23 175°; hydrogen bond N12-H···N7 2.14 Å | 4.59
3: C2-C3-C4-N5 -68°; C4-N5-O6-H16 178°; C9-C10-C11-N12 -167°; C10-C11-N12-H23 -15°; hydrogen bond N7-H···O6 2.22 Å | 6.57
4: C2-C3-C4-N5 62°; C4-N5-O6-H16 -171°; C9-C10-C11-N12 -157°; C10-C11-N12-H23 -15°; hydrogen bond N12-H···O6 2.18 Å | 8.40
5: C2-C3-C4-N5 -158°; C4-N5-O6-H16 24°; C9-C10-C11-N12 45°; C10-C11-N12-H23 25°; hydrogen bond O6-H···N7 1.74 Å; hydrogen bond N12-H···O6 2.08 Å | 12.77